**Enthalpies of isomers of C8H9F3O3, calculated (gas phase, 298.15 K, from a machine-learned potential, ±0.01 eV)**

| isomer | enthalpy above the lowest of these (eV) |
| --- | --- |
| O=C(/C=C(\O)OC(F)(F)F)CC1CC1 | 0.000 |
| O=C(/C=C(/O)OC(F)(F)F)CC1CC1 | 0.624 |